Enthalpies of isomers (computed, isolated molecules, 298.15 K)

C8H10N2O4 (±0.2 kcal/mol)

{"isomer": "C[C@H]1[C@@H](O)Cc2ncoc2[C@@H]1[N+](=O)[O-]", "delta_h_relative_to_the_lowest_isomer_listed_kcal_per_mol": 0.6}
{"isomer": "C[C@H]1[C@H](O)Cc2ncoc2[C@H]1[N+](=O)[O-]", "delta_h_relative_to_the_lowest_isomer_listed_kcal_per_mol": 0.7}
{"isomer": "C[C@@H]1[C@@H](O)Cc2ncoc2[C@H]1[N+](=O)[O-]", "delta_h_relative_to_the_lowest_isomer_listed_kcal_per_mol": 0.1}
{"isomer": "C[C@H]1[C@@H](O)Cc2ncoc2[C@H]1[N+](=O)[O-]", "delta_h_relative_to_the_lowest_isomer_listed_kcal_per_mol": 0.0}

C14H25NS2 (±0.7 kcal/mol)

{"isomer": "C1CCC(CN[C@H]2CCS[C@@H]3CCCS[C@H]32)C1", "delta_h_relative_to_the_lowest_isomer_listed_kcal_per_mol": 8.0}
{"isomer": "CC(C)[C@H]1CC[C@H]2S[C@H]3CNCS[C@@H]3C[C@@H]2C1", "delta_h_relative_to_the_lowest_isomer_listed_kcal_per_mol": 0.0}
{"isomer": "C1CC[C@H]2CC[C@H]3CCSCS[C@@H]3N[C@H]2CC1", "delta_h_relative_to_the_lowest_isomer_listed_kcal_per_mol": 20.9}
{"isomer": "C1CSC[C@H](CN[C@H]2CSC[C@H]3CCC[C@@H]32)C1", "delta_h_relative_to_the_lowest_isomer_listed_kcal_per_mol": 8.3}

C9H10O2 (±0.2 kcal/mol)

{"isomer": "C#C[C@H](/C=C/[C@H]1CO1)OC=C", "delta_h_relative_to_the_lowest_isomer_listed_kcal_per_mol": 0.2}
{"isomer": "C#C[C@H](/C=C\\[C@@H]1CO1)OC=C", "delta_h_relative_to_the_lowest_isomer_listed_kcal_per_mol": 2.4}
{"isomer": "C#C[C@H](/C=C/[C@@H]1CO1)OC=C", "delta_h_relative_to_the_lowest_isomer_listed_kcal_per_mol": 0.0}
{"isomer": "C#C[C@H](/C=C\\[C@H]1CO1)OC=C", "delta_h_relative_to_the_lowest_isomer_listed_kcal_per_mol": 1.7}